Bonds broken and formed (computed, isolated molecules, 298.15 K, bond dissociation enthalpies in kJ/mol, ±2 kJ/mol)

CC(C)CNC(=O)OCC(N)=O + hydrogen sulfide (S) → NC(=O)CS + CC(C)CNC(=O)O: ΔH -22 kJ/mol
  broken: C-O in CC(C)CNC(=O)OCC(N)=O 357, S-H in hydrogen sulfide (S) 380
  formed: C-S in NC(=O)CS 299, O-H in CC(C)CNC(=O)O 460

CC(C)CNC(=O)OCCl + methane (C) → CC(C)(C)CNC(=O)OCCl + hydrogen ([H][H]): ΔH 42 kJ/mol
  broken: C-H in CC(C)CNC(=O)OCCl 408, C-H in methane (C) 438
  formed: C-C in CC(C)(C)CNC(=O)OCCl 369, H-H in hydrogen ([H][H]) 435

CC(C)CNC(=O)OCF + hydrogen sulfide (S) → methanethiol (CS) + CCCNC(=O)OCF: ΔH 28 kJ/mol
  broken: C-C in CC(C)CNC(=O)OCF 374, S-H in hydrogen sulfide (S) 380
  formed: C-S in methanethiol (CS) 311, C-H in CCCNC(=O)OCF 415

CC(C)CNC(=O)OCO + water (O) → hydrogen peroxide (OO) + COC(=O)NCC(C)C: ΔH 296 kJ/mol
  broken: O-C in CC(C)CNC(=O)OCO 425, O-H in water (O) 496
  formed: O-O in hydrogen peroxide (OO) 210, C-H in COC(=O)NCC(C)C 415

CC(C)CNC(=O)OCS(C)(=O)=O + chlorine (ClCl) → CS(=O)(=O)COC(=O)NCCl + CC(C)Cl: ΔH -97 kJ/mol
  broken: C-C in CC(C)CNC(=O)OCS(C)(=O)=O 348, Cl-Cl in chlorine (ClCl) 242
  formed: C-Cl in CS(=O)(=O)COC(=O)NCCl 330, C-Cl in CC(C)Cl 357